**Conformers (calculated, isolated molecules, atoms numbered as in the SMILES, hydrogens last, machine-learned potential, ±0.1 kcal/mol)**

**OC/C=C/C=N/C1CCC1**

| conformer | shape | relative energy (kcal/mol) |
| --- | --- | --- |
| 1 | H11-O1-C2-C3 57°; O1-C2-C3-C4 -122°; C3-C4-C5-N6 180°; C5-N6-C7-C8 -128° | 0.00 |
| 2 | H11-O1-C2-C3 58°; O1-C2-C3-C4 -122°; C3-C4-C5-N6 180°; C5-N6-C7-C8 -132° | 0.70 |
| 3 | H11-O1-C2-C3 -178°; O1-C2-C3-C4 1°; C3-C4-C5-N6 180°; C5-N6-C7-C8 -130° | 0.78 |
| 4 | H11-O1-C2-C3 173°; O1-C2-C3-C4 129°; C3-C4-C5-N6 -180°; C5-N6-C7-C8 -129° | 1.08 |

**OC/C=C\C=N/C1CCC1**

| conformer | shape | relative energy (kcal/mol) |
| --- | --- | --- |
| 1 | H11-O1-C2-C3 60°; O1-C2-C3-C4 -124°; C3-C4-C5-N6 179°; C5-N6-C7-C8 179° | 0.00 |
| 2 | H11-O1-C2-C3 61°; O1-C2-C3-C4 -129°; C3-C4-C5-N6 -176°; C5-N6-C7-C8 77° | 0.01 |
| 3 | H11-O1-C2-C3 -176°; O1-C2-C3-C4 -152°; C3-C4-C5-N6 -178°; C5-N6-C7-C8 80° | 0.72 |
| 4 | H11-O1-C2-C3 175°; O1-C2-C3-C4 141°; C3-C4-C5-N6 -180°; C5-N6-C7-C8 -180° | 0.74 |

**CCc1cccc(-c2ccc([N+](=O)[O-])cc2)c1**

| conformer | shape | relative energy (kcal/mol) |
| --- | --- | --- |
| 1 | C1-C2-C3-C4 -84°; C6-C7-C8-C9 -142°; C10-C11-N12-O13 0° | 0.00 |
| 2 | C1-C2-C3-C4 91°; C6-C7-C8-C9 -141°; C10-C11-N12-O13 -180° | 0.02 |
| 3 | C1-C2-C3-C4 -1°; C6-C7-C8-C9 141°; C10-C11-N12-O13 179° | 0.84 |

**CS[C@H]1CCC[C@H](SCCOc2ccccc2)C1**

| conformer | shape | relative energy (kcal/mol) |
| --- | --- | --- |
| 1 | C1-S2-C3-C4 70°; C6-C7-S8-C9 75°; C7-S8-C9-C10 -173°; S8-C9-C10-O11 -178°; C9-C10-O11-C12 -179°; S2 on C3 axial; S8 on C7 equatorial | 0.00 |
| 2 | C1-S2-C3-C4 168°; C6-C7-S8-C9 77°; C7-S8-C9-C10 -160°; S8-C9-C10-O11 -61°; C9-C10-O11-C12 177°; S2 on C3 axial; S8 on C7 equatorial | 0.26 |
| 3 | C1-S2-C3-C4 64°; C6-C7-S8-C9 132°; C7-S8-C9-C10 80°; S8-C9-C10-O11 -75°; C9-C10-O11-C12 -82°; S2 on C3 axial; S8 on C7 equatorial | 0.28 |
| 4 | C1-S2-C3-C4 69°; C6-C7-S8-C9 -59°; C7-S8-C9-C10 -175°; S8-C9-C10-O11 69°; C9-C10-O11-C12 -179°; S2 on C3 axial; S8 on C7 equatorial | 1.38 |
| 5 | C1-S2-C3-C4 -40°; C6-C7-S8-C9 165°; C7-S8-C9-C10 -77°; S8-C9-C10-O11 179°; C9-C10-O11-C12 -79°; S2 on C3 axial; S8 on C7 equatorial | 1.53 |

**CC(=O)NCCc1cccc(CO)c1**

| conformer | shape | relative energy (kcal/mol) |
| --- | --- | --- |
| 1 | C1-C2-N4-C5 -169°; C2-N4-C5-C6 68°; N4-C5-C6-C7 53°; C5-C6-C7-C8 87°; C10-C11-C12-O13 -105° | 0.00 |
| 2 | C1-C2-N4-C5 -169°; C2-N4-C5-C6 71°; N4-C5-C6-C7 56°; C5-C6-C7-C8 87°; C10-C11-C12-O13 -134° | 0.30 |
| 3 | C1-C2-N4-C5 -173°; C2-N4-C5-C6 74°; N4-C5-C6-C7 56°; C5-C6-C7-C8 81°; C10-C11-C12-O13 51° | 0.50 |
| 4 | C1-C2-N4-C5 -173°; C2-N4-C5-C6 74°; N4-C5-C6-C7 57°; C5-C6-C7-C8 -96°; C10-C11-C12-O13 -53° | 0.59 |
| 5 | C1-C2-N4-C5 -176°; C2-N4-C5-C6 76°; N4-C5-C6-C7 57°; C5-C6-C7-C8 -98°; C10-C11-C12-O13 125° | 0.67 |

**CC/C=C\C=N\C(N)=O**

| conformer | shape | relative energy (kcal/mol) |
| --- | --- | --- |
| 1 | C1-C2-C3-C4 -118°; C3-C4-C5-N6 -180°; C5-N6-C7-N8 180°; N6-C7-N8-H18 -2° | 0.00 |
| 2 | C1-C2-C3-C4 -93°; C3-C4-C5-N6 20°; C5-N6-C7-N8 -177°; N6-C7-N8-H18 2° | 2.48 |
| 3 | C1-C2-C3-C4 0°; C3-C4-C5-N6 -180°; C5-N6-C7-N8 -179°; N6-C7-N8-H18 -179° | 2.81 |
| 4 | C1-C2-C3-C4 -136°; C3-C4-C5-N6 -22°; C5-N6-C7-N8 172°; N6-C7-N8-H18 -177° | 2.94 |